Electron affinities of radicals, computed (isolated molecules, 298.15 K, ±0.02 eV)

radical	anion	electron affinity (eV)
[NH]C(=O)CNS(=O)(=O)C[N+](=O)[O-]	[NH-]C(=O)CNS(=O)(=O)C[N+](=O)[O-]	3.940
NC(=O)[CH]NS(=O)(=O)C[N+](=O)[O-]	NC(=O)[CH-]NS(=O)(=O)C[N+](=O)[O-]	2.488
NC(=O)C[N]S(=O)(=O)C[N+](=O)[O-]	NC(=O)C[N-]S(=O)(=O)C[N+](=O)[O-]	4.181
[CH2]C(=O)NC=CCN(C)C	[CH2-]C(=O)NC=CCN(C)C	1.774
CC(=O)[N]C=CCN(C)C	CC(=O)[N-]C=CCN(C)C	2.478
N#Cc1ccc2cccc([NH])c2c1	N#Cc1ccc2cccc([NH-])c2c1	2.333